Effects of one substituent (calculated, isolated molecules, 298.15 K, ±0.5 kcal/mol):

Bond dissociation enthalpy

substituent: molecule | product | bond dissociation enthalpy (kcal/mol)
methoxy: C=C(C)C(N)(O)COC | C=C(C)[C](N)O + [CH2]OC | 70.6
4-cyanophenyl: C=C(C)C(N)(O)Cc1ccc(C#N)cc1 | C=C(C)[C](N)O + [CH2]c1ccc(C#N)cc1 | 60.1
acetyl: C=C(C)C(N)(O)CC(C)=O | C=C(C)[C](N)O + [CH2]C(C)=O | 68.7
H: C=C(C)C(C)(N)O | C=C(C)[C](N)O + [CH3] | 72.1
benzyl: C=C(C)C(N)(O)CCc1ccccc1 | C=C(C)[C](N)O + [CH2]Cc1ccccc1 | 72.2
phenyl: C=C(C)C(N)(O)Cc1ccccc1 | C=C(C)[C](N)O + [CH2]c1ccccc1 | 60.8
dimethylphosphino: C=C(C)C(N)(O)CP(C)C | C=C(C)[C](N)O + [CH2]P(C)C | 67.7
cyano: C=C(C)C(N)(O)CC#N | C=C(C)[C](N)O + [CH2]C#N | 65.9

4-cyanophenyl: CC#CCC(Cl)c1ccc(C#N)cc1 | [CH2]C#CC + N#Cc1ccc([CH]Cl)cc1 | 64.9
propargyl: C#CCC(Cl)CC#CC | C#CC[CH]Cl + [CH2]C#CC | 77.7
acetoxy: CC#CCC(Cl)OC(C)=O | [CH2]C#CC + CC(=O)O[CH]Cl | 79.2
hydroxymethyl: CC#CCC(Cl)CO | [CH2]C#CC + OC[CH]Cl | 78.5
formyl: CC#CCC(Cl)C=O | [CH2]C#CC + O=C[CH]Cl | 67.4
methyl: CC#CCC(C)Cl | [CH2]C#CC + C[CH]Cl | 76.8
H: CC#CCCCl | [CH2]C#CC + [CH2]Cl | 77.1

Proton affinity

substituent: molecule | product | proton affinity (kcal/mol)
ethyl: CCCOC(=O)C(N)C1CC1 | CCCOC(=[OH+])C(N)C1CC1 | 215.4
H: COC(=O)C(N)C1CC1 | COC(=[OH+])C(N)C1CC1 | 212.5
tert-butyl: CC(C)(C)COC(=O)C(N)C1CC1 | CC(C)(C)COC(=[OH+])C(N)C1CC1 | 216.1
ethynyl: C#CCOC(=O)C(N)C1CC1 | C#CCOC(=[OH+])C(N)C1CC1 | 204.1
hydroxy: NC(C(=O)OCO)C1CC1 | NC(C(=[OH+])OCO)C1CC1 | 210.2
methoxycarbonyl: COC(=O)COC(=O)C(N)C1CC1 | COC(=O)COC(=[OH+])C(N)C1CC1 | 214.1
benzyl: NC(C(=O)OCCc1ccccc1)C1CC1 | NC(C(=[OH+])OCCc1ccccc1)C1CC1 | 218.7
carboxy: NC(C(=O)OCC(=O)O)C1CC1 | NC(C(=[OH+])OCC(=O)O)C1CC1 | 210.3